Computed geometry (isolated molecules, Å, at the energy minimum):

**CS(=O)(=O)[C@H](O[C@H]1CCC[C@@H]2CCCC[C@H]21)C(F)(F)c1nnc[nH]1, C15H23F2N3O3S**

47
CS(=O)(=O)[C@H](O[C@H]1CCC[C@@H]2CCCC[C@H]21)C(F)(F)c1nnc[nH]1
C -1.39 -2.74 -2.27
S 0.38 -2.71 -2.33
O 0.86 -3.44 -1.19
O 0.82 -3.05 -3.65
C 0.82 -0.97 -1.98
O 0.25 -0.56 -0.79
C 1.03 -0.80 0.42
C 2.22 0.16 0.53
C 1.91 1.42 1.33
C 0.48 1.89 1.11
C -0.56 0.82 1.50
C -1.28 1.10 2.81
C -2.35 0.04 3.07
C -1.78 -1.38 3.04
C -1.00 -1.64 1.75
C 0.08 -0.58 1.58
C 0.38 0.04 -3.05
F 0.87 -0.31 -4.26
F -0.98 0.05 -3.16
C 0.81 1.43 -2.71
N 2.03 1.79 -2.42
N 2.00 3.15 -2.18
C 0.77 3.54 -2.34
N -0.03 2.49 -2.68
H -1.64 -3.80 -2.25
H -1.71 -2.25 -1.36
H -1.79 -2.26 -3.15
H 1.92 -0.98 -1.97
H 1.36 -1.84 0.39
H 2.57 0.43 -0.47
H 3.05 -0.38 1.00
H 2.06 1.23 2.39
H 2.61 2.21 1.05
H 0.36 2.15 0.05
H 0.29 2.81 1.67
H -1.32 0.77 0.71
H -0.56 1.11 3.63
H -1.74 2.09 2.77
H -3.12 0.13 2.30
H -2.85 0.22 4.02
H -1.10 -1.51 3.89
H -2.58 -2.11 3.16
H -1.68 -1.60 0.89
H -0.55 -2.63 1.76
H 0.71 -0.61 2.48
H 0.41 4.55 -2.23
H -1.02 2.48 -2.85

Rotational constants (GHz): 0.282, 0.216, 0.150

**O=C(CF)C(=O)OC(F)(F)F, C4H2F4O3**

13
O=C(CF)C(=O)OC(F)(F)F
O 0.63 1.22 1.67
C 0.93 0.52 0.75
C 2.34 0.15 0.36
F 3.23 0.74 1.22
C -0.12 -0.12 -0.16
O 0.16 -0.83 -1.08
O -1.37 0.24 0.22
C -2.43 -0.26 -0.51
F -2.38 0.13 -1.77
F -2.47 -1.58 -0.47
F -3.53 0.22 0.04
H 2.46 -0.93 0.39
H 2.54 0.49 -0.66

Rotational constants (GHz): 2.850, 0.537, 0.492

**CO[C@H]1N[C@H]1c1ccc(Cl)cc1, C9H10ClNO**

22
CO[C@H]1N[C@H]1c1ccc(Cl)cc1
C -1.71 -0.13 2.06
O -1.71 1.02 1.23
C -2.19 0.73 -0.03
N -1.81 1.62 -1.09
C -1.25 0.25 -1.09
C 0.18 -0.02 -0.78
C 0.98 0.82 -0.02
C 2.31 0.51 0.24
C 2.84 -0.67 -0.28
Cl 4.50 -1.06 0.03
C 2.07 -1.53 -1.04
C 0.74 -1.19 -1.29
H -1.36 0.18 3.04
H -1.03 -0.90 1.66
H -2.71 -0.55 2.14
H -3.23 0.39 -0.04
H -1.12 2.27 -0.73
H -1.65 -0.37 -1.87
H 0.58 1.74 0.40
H 2.93 1.17 0.83
H 2.50 -2.43 -1.44
H 0.14 -1.86 -1.90

Rotational constants (GHz): 1.946, 0.405, 0.380

**O=C(Cl)C(=O)[N+](=O)[O-], C2ClNO4**

8
O=C(Cl)C(=O)[N+](=O)[O-]
O -1.91 -0.59 -0.87
C -0.97 -0.78 -0.18
Cl -0.94 -1.82 1.22
C 0.42 -0.22 -0.48
O 1.22 -0.66 -1.22
N 0.68 1.07 0.32
O 1.77 1.58 0.20
O -0.26 1.43 1.00

Rotational constants (GHz): 2.798, 1.272, 1.176

**O=S(=O)(N[C@H](c1nnno1)C(F)(F)F)C1CCCCC1, C9H13F3N4O3S**

33
O=S(=O)(N[C@H](c1nnno1)C(F)(F)F)C1CCCCC1
O 0.32 1.99 1.48
S -0.50 1.10 0.73
O -1.87 1.39 0.45
N -0.45 -0.34 1.55
C -1.63 -1.16 1.63
C -2.05 -1.33 3.06
N -1.33 -1.05 4.09
N -2.14 -1.37 5.16
N -3.25 -1.81 4.79
O -3.25 -1.80 3.36
C -1.37 -2.52 0.99
F -1.03 -2.36 -0.29
F -0.38 -3.17 1.60
F -2.46 -3.28 1.03
C 0.30 0.74 -0.82
C 1.73 0.25 -0.62
C 2.38 -0.02 -1.97
C 2.34 1.22 -2.86
C 0.90 1.71 -3.04
C 0.24 1.99 -1.69
H 0.09 -0.26 2.41
H -2.44 -0.69 1.08
H -0.31 -0.05 -1.26
H 1.73 -0.65 -0.00
H 2.29 1.02 -0.08
H 3.41 -0.35 -1.82
H 1.85 -0.84 -2.47
H 2.78 1.00 -3.83
H 2.94 2.01 -2.40
H 0.32 0.96 -3.58
H 0.88 2.62 -3.65
H -0.79 2.30 -1.83
H 0.77 2.80 -1.18

Rotational constants (GHz): 0.627, 0.188, 0.165

**C=C(Cl)CO/C=C/[SiH3], C5H9ClOSi**

17
C=C(Cl)CO/C=C/[SiH3]
C -1.37 -2.64 1.67
C -0.59 -1.64 2.04
Cl -0.04 -1.47 3.68
C -0.06 -0.54 1.17
O -0.54 -0.73 -0.14
C -0.15 0.19 -1.06
C 0.63 1.26 -0.87
Si 1.03 2.37 -2.29
H -1.70 -3.38 2.38
H -1.69 -2.70 0.64
H -0.40 0.43 1.56
H 1.03 -0.55 1.18
H -0.58 -0.06 -2.02
H 1.03 1.46 0.11
H 2.48 2.42 -2.54
H 0.34 1.85 -3.49
H 0.57 3.75 -2.03

Rotational constants (GHz): 4.126, 0.459, 0.416